Computed bond strengths (gas phase, 298.15 K, ±0.02 eV)

CN(C)CNCCl:

bond: radicals formed, bond dissociation enthalpy (eV)
- C-N: C[N]C + [CH2]NCCl, 3.330
- C-N: [CH3] + C[N]CNCCl, 3.469
- C-N: [CH2]N(C)C + [NH]CCl, 3.541
- C-Cl: [CH2]NCN(C)C + [Cl], 3.571
- C-N: CN(C)C[NH] + [CH2]Cl, 3.775
- C-H: CN(C)[CH]NCCl + [H], 4.006
- C-H: [CH2]N(C)CNCCl + [H], 4.021
- C-H: CN(C)CN[CH]Cl + [H], 4.204
- N-H: CN(C)C[N]CCl + [H], 4.344

CS(=O)(=O)c1ccnc(Cc2ccccc2)n1:

- C-S: [CH3] + O=[S](=O)c1ccnc(Cc2ccccc2)n1, 3.188
- C-S: C[S](=O)=O + [c]1ccnc(Cc2ccccc2)n1, 3.234
- C-H: CS(=O)(=O)c1ccnc([CH]c2ccccc2)n1 + [H], 3.581
- C-C: CS(=O)(=O)c1ccn[c]n1 + [CH2]c1ccccc1, 3.977
- C-C: [CH2]c1nccc(S(C)(=O)=O)n1 + [c]1ccccc1, 4.063
- C-H: [CH2]S(=O)(=O)c1ccnc(Cc2ccccc2)n1 + [H], 4.544
- C-H: CS(=O)(=O)c1c[c]nc(Cc2ccccc2)n1 + [H], 4.644
- C-H: CS(=O)(=O)c1ccnc(Cc2c[c]ccc2)n1 + [H], 4.883
- C-H: CS(=O)(=O)c1ccnc(Cc2[c]cccc2)n1 + [H], 4.899
- C-H: CS(=O)(=O)c1ccnc(Cc2cc[c]cc2)n1 + [H], 4.899
- C-H: CS(=O)(=O)c1[c]cnc(Cc2ccccc2)n1 + [H], 5.085